Tautomeric equilibria, computed (isolated molecules, 298.15 K, ±0.4 kcal/mol)

| tautomer A | tautomer B | ΔH (A to B) (kcal/mol) | ΔG (A to B) (kcal/mol) | B at equilibrium (%) |
| --- | --- | --- | --- | --- |
| CCC1=NC(=N)CC=C1 | CCc1cccc(N)n1 | -26.9 | -26.5 | >99 |
| CC=C1C=CC=C(N)N1 | CCc1cccc(N)n1 | -25.6 | -25.3 | >99 |
| CC=C1C=CCC(N)=N1 | CCc1cccc(N)n1 | -21.1 | -20.7 | >99 |
| CCc1cccc(=N)[nH]1 | CCc1cccc(N)n1 | -13.5 | -13.5 | >99 |
| CC=C1C=CCC(O)=N1 | CCc1cccc(O)n1 | -20.6 | -20.3 | >99 |
| CCc1cccc(=O)[nH]1 | CCc1cccc(O)n1 | -0.7 | -0.6 | 72 |
| CCC1=NC(=O)CC=C1 | CCc1cccc(O)n1 | -22.0 | -21.2 | >99 |
| C=C(O)Oc1cccc(CC)n1 | CCc1cccc(OC(C)=O)n1 | -20.5 | -21.6 | >99 |
| C=C(O)OC1=CC=CC(=CC)N1 | CCc1cccc(OC(C)=O)n1 | -48.6 | -49.0 | >99 |
| CC=C1C=CC=C(OC)N1 | CCc1cccc(OC)n1 | -25.5 | -25.1 | >99 |
| CC=C1C=CCC(=S)N1 | CCc1cccc(S)n1 | -15.5 | -14.9 | >99 |
| CC=C1C=CC=C(S)N1 | CCc1cccc(S)n1 | -23.1 | -22.6 | >99 |
| CCC1=NC(=S)CC=C1 | CCc1cccc(S)n1 | -26.5 | -26.3 | >99 |
| CCc1cccc(=S)[nH]1 | CCc1cccc(S)n1 | -1.3 | -1.7 | 94 |
| CC=C1C=CC=C(SC)N1 | CCc1cccc(SC)n1 | -24.1 | -23.5 | >99 |
| CN(C)c1cccc(=N)[nH]1 | CN(C)c1cccc(N)n1 | -17.6 | -17.8 | >99 |
| CN(C)c1cccc(=S)[nH]1 | CN(C)c1cccc(S)n1 | -5.0 | -5.6 | >99 |
| COC(=O)C1=CC=CC(=C(C)C)N1 | COC(=O)c1cccc(C(C)C)n1 | -18.6 | -17.6 | >99 |
| COC(=O)C1=CC=CC(=Cc2ccccc2)N1 | COC(=O)c1cccc(Cc2ccccc2)n1 | -13.8 | -13.7 | >99 |
| COC(=O)c1cccc(=N)[nH]1 | COC(=O)c1cccc(N)n1 | -11.2 | -11.1 | >99 |
| COC(=O)c1cccc(=O)[nH]1 | COC(=O)c1cccc(O)n1 | 1.8 | 1.9 | 4 |